Reaction energies, calculated (isolated molecules, 298.15 K, ±2 to 5 kJ/mol):

reaction: reaction enthalpy (kJ/mol) | Gibbs energy of reaction (kJ/mol)
O=[N+]([O-])c1cc(O)sc1Cl + water (O) → Oc1ccc(Cl)s1 + nitric acid (O[N+](=O)[O-]): 105 | 99
O=[N+]([O-])c1ccc([SiH3])s1 + water (O) → 2-silylthiophene ([SiH3]c1cccs1) + nitric acid (O[N+](=O)[O-]): 108 | 102
Clc1cc(C2CO2)sc1C1CC1 + hydrogen chloride (Cl) → c1cc(C2CO2)sc1C1CC1 + chlorine (ClCl): 119 | 117
ClC1CC1c1ccc(-c2ccccc2)s1 + hydrogen chloride (Cl) → c1ccc(-c2ccc(C3CC3)s2)cc1 + chlorine (ClCl): 117 | 114
O=[N+]([O-])c1ccc(Cc2ccc(C3CC3)s2)cc1 + water (O) → c1ccc(Cc2ccc(C3CC3)s2)cc1 + nitric acid (O[N+](=O)[O-]): 129 | 123
O=[N+]([O-])c1ccc(Oc2ccc(-c3ccncc3)s2)cc1 + water (O) → c1ccc(Oc2ccc(-c3ccncc3)s2)cc1 + nitric acid (O[N+](=O)[O-]): 128 | 121
Clc1ccsc1 + hydrogen chloride (Cl) → thiophene (c1ccsc1) + chlorine (ClCl): 115 | 115